# Calculated proton affinities (isolated molecules, 298.15 K, machine-learned potential, ±0.02 eV)

## C=C(C)CC(O)=CS(C)=O

| ion formed | atom | proton affinity (eV) |
| --- | --- | --- |
| C=C(C)CC(O)=CS(C)=[OH+] | O | 9.409 |

## CC(=O)Nc1nc(C(=O)Oc2[nH]c(C#N)nc2O)no1

| ion formed | atom | proton affinity (eV) |
| --- | --- | --- |
| CC(=O)Nc1nc(C(=O)Oc2[nH]c(C#N)[nH+]c2O)no1 | N | 9.178 |
| CC(=O)Nc1[nH+]c(C(=O)Oc2[nH]c(C#N)nc2O)no1 | N | 8.968 |
| CC(=[OH+])Nc1nc(C(=O)Oc2[nH]c(C#N)nc2O)no1 | O | 8.605 |
| CC(=O)Nc1nc(C(=O)Oc2[nH]c(C#[NH+])nc2O)no1 | N | 8.479 |
| CC(=O)Nc1nc(C(=O)Oc2[nH]c(C#N)nc2O)[nH+]o1 | N | 8.437 |
| CC(=O)Nc1nc(C(=[OH+])Oc2[nH]c(C#N)nc2O)no1 | O | 8.168 |
| CC(=O)Nc1nc(C(=O)[OH+]c2[nH]c(C#N)nc2O)no1 | O | 7.448 |

## ClCCc1ccncc1

| ion formed | atom | proton affinity (eV) |
| --- | --- | --- |
| ClCCc1cc[nH+]cc1 | N | 9.777 |

## C=CC(CO)SC=COC

| ion formed | atom | proton affinity (eV) |
| --- | --- | --- |
| C=CC(CO)[SH+]C=COC | S | 9.102 |
| C=CC(C[OH2+])SC=COC | O | 8.940 |
| C=CC(CO)SC=C[OH+]C | O | 8.869 |